**Computed deprotonation enthalpies (isolated molecules, 298.15 K, ±0.4 kcal/mol)**

**NC1=NNCC1**

ion formed	atom	deprotonation enthalpy (kcal/mol)
[NH-]C1=NNCC1	N	367.1
NC1=N[N-]CC1	N	381.0

**CC(O)C(O)N(C)C**

ion formed	atom	deprotonation enthalpy (kcal/mol)
CC(O)C([O-])N(C)C	O	357.0
CC([O-])C(O)N(C)C	O	359.0

**OCCN1CCN=N1**

ion formed	atom	deprotonation enthalpy (kcal/mol)
[O-]CCN1CCN=N1	O	366.7

**OCCB(O)O**

ion formed	atom	deprotonation enthalpy (kcal/mol)
[O-]B(O)CCO	O	348.0

**CN(C)CC=CO**

ion formed	atom	deprotonation enthalpy (kcal/mol)
CN(C)CC=C[O-]	O	357.2